Computed electron affinities of radicals (gas phase, 298.15 K, from a machine-learned potential, ±1.9 kJ/mol)

radical: anion | electron affinity (kJ/mol)
[CH2]C(=O)c1ccsn1: [CH2-]C(=O)c1ccsn1 | 204.6
[CH2]C(=O)c1cncnn1: [CH2-]C(=O)c1cncnn1 | 241.6
[CH2]C(=O)c1cnncn1: [CH2-]C(=O)c1cnncn1 | 254.7
[CH2]C(=O)c1cnn[nH]1: [CH2-]C(=O)c1cnn[nH]1 | 256.3
CC(=O)C1=CN=N[N]1: CC(=O)c1cnn[n-]1 | 390.2